# Isomers, calculated (isolated molecules, 298.15 K)

## C5H12ClN (±0.3 kcal/mol)

isomer: relative enthalpy (kcal/mol)
CCC[C@@H](Cl)CN: 0.0
C[C@@H](Cl)CCCN: 0.3
CC[C@@H](Cl)CCN: 0.8
CC[C@@H](CN)CCl: 2.0
C[C@@H](CN)CCCl: 2.2
CC(C)CNCCl: 2.7
NCCCCCCl: 4.2
CC[C@@H](Cl)N(C)C: 6.3
CN(C)CCCCl: 13.6

## C10H19NO3 (±0.2 kcal/mol)

CNCO[C@@H]1CCC[C@H](C(=O)OC)C1: 0.0
CNCO[C@@H]1CCC[C@@H](C(=O)OC)C1: 0.5

## C13H19NO2Si (±0.3 kcal/mol)

C[Si](C)(C)[C@@H](O)/C=C/C(=O)c1ccc(N)cc1: 0.0
C[Si](C)(C)[C@@H](O)/C=C\C(=O)c1ccc(N)cc1: 0.4

## C11H22O2S (±0.2 kcal/mol)

CC[C@@H]1[C@H](C)CCCC[C@H]1S(C)(=O)=O: 0.0
CC[C@@H]1[C@@H](C)CCCC[C@@H]1S(C)(=O)=O: 0.7
CC[C@H]1[C@H](C)CCCC[C@@H]1S(C)(=O)=O: 1.1
CC[C@@H]1[C@H](C)CCCC[C@@H]1S(C)(=O)=O: 1.8

## C19H26N2O2S (±0.3 kcal/mol)

CCO[C@]1(NC(=O)c2ccccc2)C[C@H](/C=N/[C@@H]2CCCSC2)C1: 0.0
CCO[C@]1(NC(=O)c2ccccc2)C[C@@H](/C=N/[C@@H]2CCCSC2)C1: 0.8
CCO[C@]1(NC(=O)c2ccccc2)C[C@H](/C=N\[C@@H]2CCCSC2)C1: 4.6
CCO[C@]1(NC(=O)c2ccccc2)C[C@@H](/C=N\[C@@H]2CCCSC2)C1: 5.3

## C12H13ClO (±0.6 kcal/mol)

C=CC/C=C(\O)Cc1ccc(Cl)cc1: 0.0
O/C(=C\c1ccc(Cl)cc1)CC1CC1: 4.2

## C11H19NO4 (±0.3 kcal/mol)

COC(=O)CO[C@@]12CCCC[C@]1(N)OCC2: 0.0
COC(=O)CO[C@@]12CCCC[C@@]1(N)OCC2: 5.2

## C11H23BN2O4 (±0.3 kcal/mol)

CN[C@@H]1CC[C@@](N)(B(O)O)C[C@@H]1C[C@@H](O)C(C)=O: 0.0
CN[C@@H]1CC[C@@](N)(B(O)O)C[C@H]1C[C@H](O)C(C)=O: 0.9
CN[C@@H]1CC[C@@](N)(B(O)O)C[C@H]1C[C@@H](O)C(C)=O: 2.8
CN[C@@H]1CC[C@@](N)(B(O)O)C[C@@H]1C[C@H](O)C(C)=O: 4.6